# Reaction energies, calculated (gas phase, 298.15 K, from a machine-learned potential, ±0.03 eV)

reaction	type	heat of reaction (eV)	Gibbs energy of reaction (eV)
CCc1cc(C)[nH]n1 + ClCl → CCc1cc(CCl)[nH]n1 + Cl	chlorination of a saturated carbon	-1.135	-1.092
CCc1cc(C)[nH]n1 + O[N+](=O)[O-] → CCc1n[nH]c(C)c1[N+](=O)[O-] + O	nitration of the aromatic ring with nitric acid	-1.346	-1.238
CCc1cc(C)[nH]n1 + ClCl → CCc1n[nH]c(C)c1Cl + Cl	chlorination of the aromatic ring	-1.212	-1.191
CCc1cc(C)[nH]n1 + ClCl → Cc1cc(CCCl)n[nH]1 + Cl	chlorination of a saturated carbon	-1.257	-1.237